Reaction enthalpies from bond strengths, calculated (gas phase, 298.15 K, bond dissociation enthalpies in kJ/mol, ±2 kJ/mol)

CSc1nsc(C#N)n1 + hydrogen ([H][H]) → CSc1ncsn1 + hydrogen cyanide (C#N): ΔH -32.9 kJ/mol
  broken: C-C in CSc1nsc(C#N)n1 531.4, H-H in hydrogen ([H][H]) 435.4
  formed: C-H in CSc1ncsn1 471.4, C-H in hydrogen cyanide (C#N) 528.3